Computed conformers (gas phase, atoms numbered as in the SMILES, hydrogens last, from a machine-learned potential, ±0.004 eV):

NC(=O)[C@@H]1C[C@H](O)C(=O)O1:

conformer,shape,energy above the lowest (eV)
1,H11-N1-C2-O3 -3°; N1-C2-C4-C5 113°; C5-C6-O7-H17 -147°,0.000
2,H11-N1-C2-O3 3°; N1-C2-C4-C5 128°; C5-C6-O7-H17 -172°,0.065

NC(=O)[C@@H]1C[C@@H](S)C(=O)O1:

conformer,shape,energy above the lowest (eV)
1,H11-N1-C2-O3 -177°; N1-C2-C4-C5 117°; C5-C6-S7-H17 163°,0.000
2,H11-N1-C2-O3 -174°; N1-C2-C4-C5 125°; C5-C6-S7-H17 159°,0.016
3,H11-N1-C2-O3 -3°; N1-C2-C4-C5 113°; C5-C6-S7-H17 59°,0.076
4,H11-N1-C2-O3 -3°; N1-C2-C4-C5 116°; C5-C6-S7-H17 -56°,0.081

NC(=O)[C@@H]1C[C@@H](S)OC1=O:

conformer,shape,energy above the lowest (eV)
1,H11-N1-C2-O3 9°; N1-C2-C4-C5 164°; C5-C6-S7-H17 175°; hydrogen bond N1-H···O10 2.07 Å,0.000
2,H11-N1-C2-O3 9°; N1-C2-C4-C5 172°; C5-C6-S7-H17 -170°; hydrogen bond N1-H···O10 2.26 Å,0.032
3,H11-N1-C2-O3 9°; N1-C2-C4-C5 172°; C5-C6-S7-H17 46°; hydrogen bond N1-H···O10 2.28 Å,0.055
4,H11-N1-C2-O3 8°; N1-C2-C4-C5 161°; C5-C6-S7-H17 -59°; hydrogen bond N1-H···O10 2.07 Å,0.086

NC(=O)[C@@H]1C[C@H](S)OC1=O:

conformer,shape,energy above the lowest (eV)
1,H11-N1-C2-O3 164°; N1-C2-C4-C5 174°; C5-C6-S7-H17 -29°; hydrogen bond N1-H···O10 2.25 Å,0.000
2,H11-N1-C2-O3 7°; N1-C2-C4-C5 163°; C5-C6-S7-H17 -178°; hydrogen bond N1-H···O10 2.17 Å,0.027
3,H11-N1-C2-O3 163°; N1-C2-C4-C5 162°; C5-C6-S7-H17 170°; hydrogen bond N1-H···O10 2.05 Å,0.034
4,H11-N1-C2-O3 8°; N1-C2-C4-C5 162°; C5-C6-S7-H17 -44°; hydrogen bond N1-H···O10 2.06 Å,0.048

NC(=O)[C@@H]1C[C@@H]([N+](=O)[O-])C(=O)O1:

conformer,shape,energy above the lowest (eV)
1,H13-N1-C2-O3 -2°; N1-C2-C4-C5 124°; C5-C6-N7-O8 54°,0.000
2,H13-N1-C2-O3 -5°; N1-C2-C4-C5 127°; C5-C6-N7-O8 48°,0.004

NC(=O)[C@@H]1C[C@H]([N+](=O)[O-])C(=O)O1:

conformer,shape,energy above the lowest (eV)
1,H13-N1-C2-O3 10°; N1-C2-C4-C5 136°; C5-C6-N7-O8 119°,0.000
2,H13-N1-C2-O3 169°; N1-C2-C4-C5 138°; C5-C6-N7-O8 113°,0.000
3,H13-N1-C2-O3 -1°; N1-C2-C4-C5 114°; C5-C6-N7-O8 132°,0.021